## Acidities, calculated (gas phase, 298.15 K, ±2 kJ/mol)

### CC(=O)NN1CCN(Cl)CC1

ion formed: atom, deprotonation enthalpy (kJ/mol)
- CC(=O)[N-]N1CCN(Cl)CC1: N, 1462
- [CH2-]C(=O)NN1CCN(Cl)CC1: C, 1550

### Nc1cccc(C(=O)NCC=O)c1

- Nc1cccc(C(=O)[N-]CC=O)c1: N, 1451
- Nc1cccc(C(=O)N[CH-]C=O)c1: C, 1456
- [NH-]c1cccc(C(=O)NCC=O)c1: N, 1499